Computed reaction enthalpies from bond strengths (gas phase, 298.15 K, bond dissociation enthalpies in kcal/mol, ±0.6 kcal/mol):

CSC1CCCCC1Cc1ccccc1 + Cl -> CSC1CCCCC1Cl + Cc1ccccc1: ΔH 5.8 kcal/mol
  broken: C-C in CSC1CCCCC1Cc1ccccc1 77.3, Cl-H in Cl 103.0
  formed: C-Cl in CSC1CCCCC1Cl 85.0, C-H in Cc1ccccc1 89.5